## Heats of reaction (calculated, isolated molecules, 298.15 K, from a machine-learned potential, ±0.04 eV)

reaction: type, ΔH (eV), Gibbs energy of reaction (eV)
- C#CCCC(=O)OOC + [H][H] ⇌ C=CCCC(=O)OOC: hydrogenation of the C#C bond to C=C, -1.766, -1.363
- C=Cc1cccc(NC(=O)Cc2ccccc2)c1 + O[N+](=O)[O-] ⇌ C=Cc1cccc(NC(=O)Cc2cccc([N+](=O)[O-])c2)c1 + O: nitration of the aromatic ring with nitric acid, -1.252, -1.162
- N#Cc1ccc(C(O)CC(=O)CF)cc1 + ClCl ⇌ N#Cc1ccc(C(O)CC(=O)C(F)Cl)cc1 + Cl: chlorination of a saturated carbon, -1.210, -1.164